**Effects of one substituent (computed, gas phase, 298.15 K, machine-learned potential, ±0.5 kcal/mol)**

Bond dissociation enthalpy

substituent: molecule | product | bond dissociation enthalpy (kcal/mol)
- methoxy: CON(C(=O)O)C1CO1 | CON([C]=O)C1CO1 + [OH] | 106.5
- 4-cyanophenyl: N#Cc1ccc(N(C(=O)O)C2CO2)cc1 | N#Cc1ccc(N([C]=O)C2CO2)cc1 + [OH] | 106.5
- cyano: N#CN(C(=O)O)C1CO1 | N#CN([C]=O)C1CO1 + [OH] | 110.9
- 4-fluorophenyl: O=C(O)N(c1ccc(F)cc1)C1CO1 | O=[C]N(c1ccc(F)cc1)C1CO1 + [OH] | 108.4
- 2-thienyl: O=C(O)N(c1cccs1)C1CO1 | O=[C]N(c1cccs1)C1CO1 + [OH] | 107.7
- acetoxy: CC(=O)ON(C(=O)O)C1CO1 | CC(=O)ON([C]=O)C1CO1 + [OH] | 106.9
- H: O=C(O)NC1CO1 | O=[C]NC1CO1 + [OH] | 110.1

- fluoromethyl: OC(O)(CF)CC1CC1 | [OH] + O[C](CF)CC1CC1 | 99.7
- acetoxy: CC(=O)OC(O)(O)CC1CC1 | CC(=O)O[C](O)CC1CC1 + [OH] | 103.6
- 4-(trifluoromethyl)phenyl: OC(O)(CC1CC1)c1ccc(C(F)(F)F)cc1 | [OH] + O[C](CC1CC1)c1ccc(C(F)(F)F)cc1 | 88.1
- methyl: CC(O)(O)CC1CC1 | C[C](O)CC1CC1 + [OH] | 100.1
- methylthio: CSC(O)(O)CC1CC1 | CS[C](O)CC1CC1 + [OH] | 96.3
- H: OC(O)CC1CC1 | [OH] + O[CH]CC1CC1 | 99.8
- cyclopropyl: OC(O)(CC1CC1)C1CC1 | [OH] + O[C](CC1CC1)C1CC1 | 100.7

Proton affinity

substituent: molecule | product | proton affinity (kcal/mol)
- dimethylamino: CN(C)c1nc(S(C)(=O)=O)cs1 | CN(C)c1[nH+]c(S(C)(=O)=O)cs1 | 222.0
- tert-butyl: CC(C)(C)c1nc(S(C)(=O)=O)cs1 | CC(C)(C)c1[nH+]c(S(C)(=O)=O)cs1 | 216.5
- formyl: CS(=O)(=O)c1csc(C=O)n1 | CS(=O)(=O)c1csc(C=O)[nH+]1 | 201.9
- methoxy: COc1nc(S(C)(=O)=O)cs1 | COc1[nH+]c(S(C)(=O)=O)cs1 | 211.4
- carboxy: CS(=O)(=O)c1csc(C(=O)O)n1 | CS(=O)(=O)c1csc(C(=O)O)[nH+]1 | 205.4
- hydroxy: CS(=O)(=O)c1csc(O)n1 | CS(=O)(=O)c1csc(O)[nH+]1 | 208.8
- ethynyl: C#Cc1nc(S(C)(=O)=O)cs1 | C#Cc1[nH+]c(S(C)(=O)=O)cs1 | 209.6
- cyclopropyl: CS(=O)(=O)c1csc(C2CC2)n1 | CS(=O)(=O)c1csc(C2CC2)[nH+]1 | 215.0
- nitro: CS(=O)(=O)c1csc([N+](=O)[O-])n1 | CS(=O)(=O)c1csc([N+](=O)[O-])[nH+]1 | 194.3
- phenyl: CS(=O)(=O)c1csc(-c2ccccc2)n1 | CS(=O)(=O)c1csc(-c2ccccc2)[nH+]1 | 216.0
- vinyl: C=Cc1nc(S(C)(=O)=O)cs1 | C=Cc1[nH+]c(S(C)(=O)=O)cs1 | 213.1
- methylsulfonyl: CS(=O)(=O)c1csc(S(C)(=O)=O)n1 | CS(=O)(=O)c1csc(S(C)(=O)=O)[nH+]1 | 202.0
- acetyl: CC(=O)c1nc(S(C)(=O)=O)cs1 | CC(=O)c1[nH+]c(S(C)(=O)=O)cs1 | 205.9
- chloro: CS(=O)(=O)c1csc(Cl)n1 | CS(=O)(=O)c1csc(Cl)[nH+]1 | 206.0
- trifluoromethyl: CS(=O)(=O)c1csc(C(F)(F)F)n1 | CS(=O)(=O)c1csc(C(F)(F)F)[nH+]1 | 199.0
- methylthio: CSc1nc(S(C)(=O)=O)cs1 | CSc1[nH+]c(S(C)(=O)=O)cs1 | 213.5
- ethyl: CCc1nc(S(C)(=O)=O)cs1 | CCc1[nH+]c(S(C)(=O)=O)cs1 | 214.6
- acetamido: CC(=O)Nc1nc(S(C)(=O)=O)cs1 | CC(=O)Nc1[nH+]c(S(C)(=O)=O)cs1 | 214.3
- amino: CS(=O)(=O)c1csc(N)n1 | CS(=O)(=O)c1csc(N)[nH+]1 | 215.1
- hydroxymethyl: CS(=O)(=O)c1csc(CO)n1 | CS(=O)(=O)c1csc(CO)[nH+]1 | 213.8